Bond dissociation enthalpy by substituent (computed, isolated molecules, 298.15 K, ±2 kJ/mol):

substituent	molecule	product	bond dissociation enthalpy (kJ/mol)
fluoro	CC(=O)c1ccnc(F)n1	CC(=O)c1c[c]nc(F)n1 + [H]	454
phenyl	CC(=O)c1ccnc(-c2ccccc2)n1	CC(=O)c1c[c]nc(-c2ccccc2)n1 + [H]	446
oxiranyl	CC(=O)c1ccnc(C2CO2)n1	CC(=O)c1c[c]nc(C2CO2)n1 + [H]	449
4-chlorophenyl	CC(=O)c1ccnc(-c2ccc(Cl)cc2)n1	CC(=O)c1c[c]nc(-c2ccc(Cl)cc2)n1 + [H]	447
dimethylamino	CC(=O)c1ccnc(N(C)C)n1	CC(=O)c1c[c]nc(N(C)C)n1 + [H]	444
acetyl	CC(=O)c1ccnc(C(C)=O)n1	CC(=O)c1c[c]nc(C(C)=O)n1 + [H]	450
nitro	CC(=O)c1ccnc([N+](=O)[O-])n1	CC(=O)c1c[c]nc([N+](=O)[O-])n1 + [H]	455
H	CC(=O)c1ccncn1	CC(=O)c1c[c]ncn1 + [H]	449

substituent	molecule	product	bond dissociation enthalpy (kJ/mol)
carboxy	O=C(O)C1CC(=O)N(F)C1	O=C(O)C1[CH]C(=O)N(F)C1 + [H]	401
methylthio	CSC1CC(=O)N(F)C1	CSC1[CH]C(=O)N(F)C1 + [H]	393
benzyl	O=C1CC(Cc2ccccc2)CN1F	O=C1[CH]C(Cc2ccccc2)CN1F + [H]	397
hydroxy	O=C1CC(O)CN1F	O=C1[CH]C(O)CN1F + [H]	403
cyclopropyl	O=C1CC(C2CC2)CN1F	O=C1[CH]C(C2CC2)CN1F + [H]	397
hydroxymethyl	O=C1CC(CO)CN1F	O=C1[CH]C(CO)CN1F + [H]	399
acetyl	CC(=O)C1CC(=O)N(F)C1	CC(=O)C1[CH]C(=O)N(F)C1 + [H]	398
isopropyl	CC(C)C1CC(=O)N(F)C1	CC(C)C1[CH]C(=O)N(F)C1 + [H]	401